Heats of reaction (computed, gas phase, 298.15 K, ±3 kJ/mol):

reaction,heat of reaction (kJ/mol)
CC(=O)NC(C)CCC(F)(F)F + chlorine (ClCl) ⇌ CC(=O)NC(CCl)CCC(F)(F)F + hydrogen chloride (Cl),-118
CC(=O)NC(C)CCC1CC1 + water (O) ⇌ acetic acid (CC(=O)O) + CC(N)CCC1CC1,24